# Enthalpies of homolysis, computed (isolated molecules, 298.15 K, some bonds left out, machine-learned potential, ±0.02 eV)

## CNCc1nnon1

bond	radicals formed	enthalpy of homolysis (eV)
C-N	C[NH] + [CH2]c1nnon1	3.187
C-H	CN[CH]c1nnon1 + [H] (hydrogen atom)	3.474
C-N	[CH3] (methyl radical) + [NH]Cc1nnon1	3.648
C-H	[CH2]NCc1nnon1 + [H] (hydrogen atom)	4.057
N-H	C[N]Cc1nnon1 + [H] (hydrogen atom)	4.170
C-C	[CH2]NC + [c]1nnon1	4.700

## CNN(CC(N)=O)c1nnon1

bond	radicals formed	enthalpy of homolysis (eV)
C-N	CN[N]c1nnon1 + [CH2]C(N)=O	2.504
C-N	[CH3] (methyl radical) + [NH]N(CC(N)=O)c1nnon1	2.940
C-C	[CH2]N(NC)c1nnon1 + N[C]=O	3.559
N-H	C[N]N(CC(N)=O)c1nnon1 + [H] (hydrogen atom)	3.752
C-N	CN[N]CC(N)=O + [c]1nnon1	4.008
C-H	CNN([CH]C(N)=O)c1nnon1 + [H] (hydrogen atom)	4.053
C-H	[CH2]NN(CC(N)=O)c1nnon1 + [H] (hydrogen atom)	4.145
C-N	CNN(C[C]=O)c1nnon1 + [NH2] (amino radical)	4.329
N-H	CNN(CC([NH])=O)c1nnon1 + [H] (hydrogen atom)	4.905

## CNNc1nnc(C(CCl)S(C)(=O)=O)nc1Br

bond	radicals formed	enthalpy of homolysis (eV)
C-S	CNNc1nnc([CH]CCl)nc1Br + C[S](=O)=O	2.528
N-N	C[NH] + CS(=O)(=O)C(CCl)c1nnc([NH])c(Br)n1	2.763
C-N	[CH3] (methyl radical) + CS(=O)(=O)C(CCl)c1nnc(N[NH])c(Br)n1	2.874
C-S	CNNc1nnc(C(CCl)[S](=O)=O)nc1Br + [CH3] (methyl radical)	3.154
N-H	CN[N]c1nnc(C(CCl)S(C)(=O)=O)nc1Br + [H] (hydrogen atom)	3.228
C-Br	CNNc1[c]nc(C(CCl)S(C)(=O)=O)nn1 + [Br] (bromine atom)	3.261
C-C	CNNc1nnc([CH]S(C)(=O)=O)nc1Br + [CH2]Cl	3.505
C-Cl	[CH2]C(c1nnc(NNC)c(Br)n1)S(C)(=O)=O + [Cl] (chlorine atom)	3.609
N-H	C[N]Nc1nnc(C(CCl)S(C)(=O)=O)nc1Br + [H] (hydrogen atom)	3.657
C-N	CN[NH] + CS(=O)(=O)C(CCl)c1nn[c]c(Br)n1	3.880
C-H	CNNc1nnc([C](CCl)S(C)(=O)=O)nc1Br + [H] (hydrogen atom)	3.952
C-H	[CH2]NNc1nnc(C(CCl)S(C)(=O)=O)nc1Br + [H] (hydrogen atom)	4.201
C-H	CNNc1nnc(C([CH]Cl)S(C)(=O)=O)nc1Br + [H] (hydrogen atom)	4.335
C-C	CNNc1nn[c]nc1Br + CS(=O)(=O)[CH]CCl	4.527
C-H	[CH2]S(=O)(=O)C(CCl)c1nnc(NNC)c(Br)n1 + [H] (hydrogen atom)	4.537

## CNS(=O)(=O)C1CCC(CO)C1

bond	radicals formed	enthalpy of homolysis (eV)
C-S	CN[S](=O)=O + OCC1C[CH]CC1	3.232
N-S	C[NH] + O=[S](=O)C1CCC(CO)C1	3.260
C-C	CNS(=O)(=O)C1C[CH]CC1 + [CH2]O	3.741
C-N	[CH3] (methyl radical) + [NH]S(=O)(=O)C1CCC(CO)C1	3.845
C-H	CNS(=O)(=O)C1CCC([CH]O)C1 + [H] (hydrogen atom)	4.131
C-H	CNS(=O)(=O)C1[CH]C(CO)CC1 + [H] (hydrogen atom)	4.137
C-H	CNS(=O)(=O)C1CC[C](CO)C1 + [H] (hydrogen atom)	4.148
C-H	[CH2]NS(=O)(=O)C1CCC(CO)C1 + [H] (hydrogen atom)	4.150
C-O	[CH2]C1CCC(S(=O)(=O)NC)C1 + [OH] (hydroxyl radical)	4.179
C-H	CNS(=O)(=O)[C]1CCC(CO)C1 + [H] (hydrogen atom)	4.200
C-H	CNS(=O)(=O)C1C[CH]C(CO)C1 + [H] (hydrogen atom)	4.222
C-H	CNS(=O)(=O)C1[CH]CC(CO)C1 + [H] (hydrogen atom)	4.244
N-H	C[N]S(=O)(=O)C1CCC(CO)C1 + [H] (hydrogen atom)	4.392
O-H	CNS(=O)(=O)C1CCC(C[O])C1 + [H] (hydrogen atom)	4.612